Vibrations, computed (isolated molecules, harmonic)

O=C(/C=C\c1ccc([N+](=O)[O-])cc1)CCCl, C11H10ClNO3

Frequencies (harmonic, cm-1): 15, 31, 47, 64, 67, 72, 140, 149, 184, 231, 269, 294, 322, 349, 421, 451, 463, 528, 533, 590, 609, 637, 676, 714, 754, 760, 776, 786, 823, 856, 870, 880, 902, 986, 994, 1002, 1022, 1034, 1076, 1122, 1130, 1135, 1158, 1199, 1202, 1243, 1288, 1307, 1328, 1342, 1382, 1386, 1418, 1441, 1466, 1499, 1533, 1585, 1644, 1648, 1671, 1742, 3044, 3101, 3118, 3158, 3173, 3183, 3189, 3192, 3234, 3236
Zero-point energy: 5.261 eV
Entropy at 298.15 K (vibrations below 60 cm^-1 counted as 60): 524.3 J/(mol K)
Rotational constants (GHz): 0.604, 0.290, 0.222

O=C(/C=C/c1ccc([N+](=O)[O-])cc1)C[N+](=O)[O-], C10H8N2O5

Frequencies (harmonic, cm-1): 12, 23, 42, 50, 53, 56, 97, 129, 159, 207, 245, 321, 329, 403, 415, 460, 478, 484, 522, 546, 581, 641, 652, 693, 705, 760, 782, 832, 840, 848, 873, 884, 927, 968, 985, 995, 998, 1017, 1032, 1124, 1133, 1174, 1203, 1218, 1232, 1314, 1326, 1340, 1347, 1371, 1384, 1413, 1444, 1450, 1535, 1586, 1610, 1645, 1649, 1666, 1750, 3114, 3164, 3190, 3193, 3200, 3210, 3237, 3238
Zero-point energy: 4.804 eV
Entropy at 298.15 K (vibrations below 60 cm^-1 counted as 60): 534.2 J/(mol K)
Rotational constants (GHz): 1.170, 0.170, 0.152

O=C(/C=C\c1ccc([N+](=O)[O-])cc1)C[N+](=O)[O-], C10H8N2O5

Frequencies (harmonic, cm-1): 26, 33, 41, 60, 70, 74, 140, 156, 181, 208, 272, 303, 343, 420, 439, 459, 466, 495, 528, 577, 607, 630, 637, 691, 714, 744, 760, 780, 821, 855, 870, 885, 896, 960, 987, 995, 1002, 1007, 1033, 1124, 1129, 1135, 1200, 1204, 1217, 1251, 1331, 1343, 1359, 1385, 1409, 1418, 1442, 1451, 1532, 1586, 1623, 1644, 1648, 1670, 1769, 3102, 3159, 3176, 3186, 3190, 3199, 3237, 3238
Zero-point energy: 4.806 eV
Entropy at 298.15 K (vibrations below 60 cm^-1 counted as 60): 522.5 J/(mol K)
Rotational constants (GHz): 0.807, 0.271, 0.221

O=C(/C=C\c1ccc([N+](=O)[O-])cc1)C[SiH3], C10H11NO3Si

Frequencies (harmonic, cm-1): 26, 36, 44, 52, 73, 109, 120, 144, 175, 223, 278, 310, 351, 420, 459, 464, 482, 528, 534, 574, 612, 621, 636, 692, 714, 748, 775, 787, 821, 854, 862, 872, 885, 902, 938, 963, 968, 986, 994, 1002, 1034, 1093, 1124, 1133, 1154, 1181, 1201, 1235, 1274, 1329, 1343, 1385, 1417, 1439, 1448, 1533, 1584, 1643, 1648, 1672, 1732, 2255, 2266, 2279, 3063, 3131, 3155, 3181, 3190, 3195, 3235, 3236
Zero-point energy: 5.134 eV
Entropy at 298.15 K (vibrations below 60 cm^-1 counted as 60): 519.0 J/(mol K)
Rotational constants (GHz): 1.026, 0.243, 0.233

O=C(/C=C\c1ccccc1)CCCl, C11H11ClO

Frequencies (harmonic, cm-1): 33, 40, 63, 87, 107, 170, 223, 244, 278, 368, 406, 415, 454, 527, 560, 585, 627, 674, 710, 716, 736, 768, 787, 836, 863, 940, 949, 970, 993, 994, 1010, 1017, 1049, 1064, 1104, 1130, 1174, 1193, 1202, 1209, 1239, 1263, 1330, 1337, 1359, 1397, 1429, 1450, 1478, 1482, 1530, 1622, 1649, 1670, 1742, 3023, 3106, 3122, 3146, 3172, 3175, 3176, 3185, 3192, 3201, 3210
Zero-point energy: 5.205 eV
Entropy at 298.15 K (vibrations below 60 cm^-1 counted as 60): 462.6 J/(mol K)
Rotational constants (GHz): 1.005, 0.522, 0.384

O=C(/C=C/c1ccco1)CB(O)O, C8H9BO4

Frequencies (harmonic, cm-1): 10, 42, 71, 90, 97, 167, 178, 221, 327, 342, 382, 417, 434, 513, 562, 604, 613, 648, 686, 761, 778, 798, 820, 829, 860, 878, 889, 899, 905, 954, 999, 1035, 1037, 1104, 1124, 1145, 1169, 1194, 1223, 1290, 1311, 1312, 1341, 1394, 1431, 1436, 1462, 1520, 1598, 1683, 1688, 3024, 3124, 3192, 3199, 3259, 3271, 3292, 3650, 3852
Zero-point energy: 4.534 eV
Entropy at 298.15 K (vibrations below 60 cm^-1 counted as 60): 464.4 J/(mol K)
Rotational constants (GHz): 2.387, 0.286, 0.259